## Computed heats of reaction (isolated molecules, 298.15 K, machine-learned potential, ±4 kJ/mol)

{"reaction": "NCC1CCN(C(F)(F)F)C(=O)C1 + C (methane) = CC1CCN(C(F)(F)F)C(=O)C1 + CN (methylamine)", "delta_h_kj_per_mol": 19.5, "gibbs_energy_of_reaction_kj_per_mol": 11.1}
{"reaction": "NCC1CCN(C(F)(F)F)C(=O)C1 + ClCl (chlorine) = NC(Cl)C1CCN(C(F)(F)F)C(=O)C1 + Cl (hydrogen chloride)", "delta_h_kj_per_mol": -146.3, "gibbs_energy_of_reaction_kj_per_mol": -142.0}
{"reaction": "NCC1CCN(C(F)(F)F)C(=O)C1 + ClCl (chlorine) = NCC1CC(=O)N(C(F)(F)F)CC1Cl + Cl (hydrogen chloride)", "delta_h_kj_per_mol": -125.3, "gibbs_energy_of_reaction_kj_per_mol": -121.5}
{"reaction": "NC(Cc1ccccc1)C(=O)NC[N+](=O)[O-] + O[N+](=O)[O-] (nitric acid) = NC(Cc1cccc([N+](=O)[O-])c1)C(=O)NC[N+](=O)[O-] + O (water)", "delta_h_kj_per_mol": -124.7, "gibbs_energy_of_reaction_kj_per_mol": -117.3}
{"reaction": "NC(Cc1ccccc1)C(=O)NC[N+](=O)[O-] + ClCl (chlorine) = NC(Cc1ccc(Cl)cc1)C(=O)NC[N+](=O)[O-] + Cl (hydrogen chloride)", "delta_h_kj_per_mol": -109.6, "gibbs_energy_of_reaction_kj_per_mol": -108.4}
{"reaction": "NC(Cc1ccccc1)C(=O)NC[N+](=O)[O-] + 3 [H][H] (hydrogen) = NCNC(=O)C(N)Cc1ccccc1 + 2 O (water)", "delta_h_kj_per_mol": -444.0, "gibbs_energy_of_reaction_kj_per_mol": -430.2}
{"reaction": "NC(Cc1ccccc1)C(=O)NC[N+](=O)[O-] + ClCl (chlorine) = NC(Cc1ccccc1Cl)C(=O)NC[N+](=O)[O-] + Cl (hydrogen chloride)", "delta_h_kj_per_mol": -124.0, "gibbs_energy_of_reaction_kj_per_mol": -120.4}